# Calculated enthalpies of homolysis (gas phase, 298.15 K, ±0.5 kcal/mol)

## OCc1cc(Cl)nc(CO)c1

| bond | radicals formed | enthalpy of homolysis (kcal/mol) |
| --- | --- | --- |
| C-H | O[CH]c1cc(CO)cc(Cl)n1 + hydrogen atom, [H] | 78.9 |
| C-O | hydroxyl radical, [OH] + [CH2]c1cc(Cl)nc(CO)c1 | 82.3 |
| C-H | O[CH]c1cc(Cl)nc(CO)c1 + hydrogen atom, [H] | 82.5 |
| C-O | [CH2]c1cc(CO)cc(Cl)n1 + hydroxyl radical, [OH] | 84.1 |
| C-Cl | OCc1c[c]nc(CO)c1 + chlorine atom, [Cl] | 93.7 |
| C-C | OCc1c[c]nc(Cl)c1 + [CH2]O | 98.5 |
| C-C | [CH2]O + OCc1c[c]cc(Cl)n1 | 99.6 |
| O-H | [O]Cc1cc(Cl)nc(CO)c1 + hydrogen atom, [H] | 105.2 |
| O-H | [O]Cc1cc(CO)cc(Cl)n1 + hydrogen atom, [H] | 106.0 |
| C-H | OCc1[c]c(CO)nc(Cl)c1 + hydrogen atom, [H] | 114.3 |
| C-H | OCc1[c]c(Cl)nc(CO)c1 + hydrogen atom, [H] | 115.2 |

## C=CCCCCOP(=O)(O)O

| bond | radicals formed | enthalpy of homolysis (kcal/mol) |
| --- | --- | --- |
| C-C | allyl radical, [CH2]C=C + [CH2]CCOP(=O)(O)O | 75.1 |
| C-H | C=C[CH]CCCOP(=O)(O)O + hydrogen atom, [H] | 86.8 |
| C-C | [CH2]CC=C + [CH2]COP(=O)(O)O | 90.9 |
| C-C | [CH2]CCC=C + [CH2]OP(=O)(O)O | 91.1 |
| C-O | [CH2]CCCC=C + [O]P(=O)(O)O | 94.1 |
| C-H | C=CCCC[CH]OP(=O)(O)O + hydrogen atom, [H] | 98.3 |
| C-H | C=CC[CH]CCOP(=O)(O)O + hydrogen atom, [H] | 99.7 |
| C-H | C=CCC[CH]COP(=O)(O)O + hydrogen atom, [H] | 100.2 |
| C-C | vinyl radical, [CH]=C + [CH2]CCCOP(=O)(O)O | 100.4 |
| C-H | C=[C]CCCCOP(=O)(O)O + hydrogen atom, [H] | 107.6 |
| C-H | [CH]=CCCCCOP(=O)(O)O + hydrogen atom, [H] | 111.3 |
| O-P | C=CCCCC[O] + O=[P](O)O | 113.1 |
| O-H | C=CCCCCOP([O])(=O)O + hydrogen atom, [H] | 114.2 |
| O-P | C=CCCCCO[P](=O)O + hydroxyl radical, [OH] | 123.5 |

## CC(=O)Nc1ccc2nc(C(C)C)[nH]c2c1

| bond | radicals formed | enthalpy of homolysis (kcal/mol) |
| --- | --- | --- |
| C-C | C[CH]c1nc2ccc(NC(C)=O)cc2[nH]1 + methyl radical, [CH3] | 75.9 |
| C-N | acetyl radical, C[C]=O + CC(C)c1nc2ccc([NH])cc2[nH]1 | 81.5 |
| C-H | C[C](C)c1nc2ccc(NC(C)=O)cc2[nH]1 + hydrogen atom, [H] | 84.6 |
| C-C | methyl radical, [CH3] + CC(C)c1nc2ccc(N[C]=O)cc2[nH]1 | 87.8 |
| N-H | CC(=O)[N]c1ccc2nc(C(C)C)[nH]c2c1 + hydrogen atom, [H] | 93.8 |
| N-H | CC(=O)Nc1ccc2c(c1)[N]C(C(C)C)=N2 + hydrogen atom, [H] | 95.2 |
| C-H | [CH2]C(=O)Nc1ccc2nc(C(C)C)[nH]c2c1 + hydrogen atom, [H] | 99.9 |
| C-H | [CH2]C(C)c1nc2ccc(NC(C)=O)cc2[nH]1 + hydrogen atom, [H] | 101.5 |
| C-C | CC(=O)Nc1ccc2n[c][nH]c2c1 + isopropyl radical, C[CH]C | 107.4 |
| C-N | CC([NH])=O + CC(C)c1nc2cc[c]cc2[nH]1 | 110.4 |
| C-H | CC(=O)Nc1[c]cc2nc(C(C)C)[nH]c2c1 + hydrogen atom, [H] | 113.2 |
| C-H | CC(=O)Nc1[c]c2[nH]c(C(C)C)nc2cc1 + hydrogen atom, [H] | 113.9 |
| C-H | CC(=O)Nc1c[c]c2nc(C(C)C)[nH]c2c1 + hydrogen atom, [H] | 114.5 |

## CC(C)(C)C=C=Cc1ccc(C#N)cc1

| bond | radicals formed | enthalpy of homolysis (kcal/mol) |
| --- | --- | --- |
| C-C | tert-butyl radical, C[C](C)C + [CH]=C=Cc1ccc(C#N)cc1 | 72.0 |
| C-C | methyl radical, [CH3] + C[C](C)C=C=Cc1ccc(C#N)cc1 | 75.0 |
| C-H | CC(C)(C)[C]=C=Cc1ccc(C#N)cc1 + hydrogen atom, [H] | 82.2 |
| C-H | CC(C)(C)C=C=[C]c1ccc(C#N)cc1 + hydrogen atom, [H] | 87.0 |
| C-C | [CH]=C=CC(C)(C)C + N#Cc1cc[c]cc1 | 97.5 |
| C-H | [CH2]C(C)(C)C=C=Cc1ccc(C#N)cc1 + hydrogen atom, [H] | 102.7 |
| C-H | CC(C)(C)C=C=Cc1[c]cc(C#N)cc1 + hydrogen atom, [H] | 113.6 |
| C-H | CC(C)(C)C=C=Cc1c[c]c(C#N)cc1 + hydrogen atom, [H] | 114.2 |
| C-C | CC(C)(C)C=C=Cc1cc[c]cc1 + [C]#N | 134.6 |

## CC(C)C1CCC(C#N)C1

| bond | radicals formed | enthalpy of homolysis (kcal/mol) |
| --- | --- | --- |
| C-C | isopropyl radical, C[CH]C + N#CC1C[CH]CC1 | 84.3 |
| C-H | CC(C)C1CC[C](C#N)C1 + hydrogen atom, [H] | 87.5 |
| C-C | methyl radical, [CH3] + C[CH]C1CCC(C#N)C1 | 88.3 |
| C-H | CC(C)[C]1CCC(C#N)C1 + hydrogen atom, [H] | 95.2 |
| C-H | CC(C)C1[CH]CC(C#N)C1 + hydrogen atom, [H] | 96.9 |
| C-H | CC(C)C1C[CH]C(C#N)C1 + hydrogen atom, [H] | 97.2 |
| C-H | C[C](C)C1CCC(C#N)C1 + hydrogen atom, [H] | 97.7 |
| C-H | CC(C)C1[CH]C(C#N)CC1 + hydrogen atom, [H] | 97.8 |
| C-H | [CH2]C(C)C1CCC(C#N)C1 + hydrogen atom, [H] | 102.0 |
| C-C | CC(C)C1C[CH]CC1 + [C]#N | 117.6 |

## C=COCC=CC(F)F

| bond | radicals formed | enthalpy of homolysis (kcal/mol) |
| --- | --- | --- |
| C-O | C=C[O] + [CH2]C=CC(F)F | 50.5 |
| C-H | C=CO[CH]C=CC(F)F + hydrogen atom, [H] | 82.6 |
| C-H | C=COCC=C[C](F)F + hydrogen atom, [H] | 90.6 |
| C-C | [CH2]OC=C + [CH]=CC(F)F | 99.8 |
| C-O | vinyl radical, [CH]=C + [O]CC=CC(F)F | 100.8 |
| C-C | [CH]=CCOC=C + F[CH]F | 105.4 |
| C-F | C=COCC=C[CH]F + fluorine atom, [F] | 105.5 |
| C-H | C=[C]OCC=CC(F)F + hydrogen atom, [H] | 110.1 |
| C-H | C=COC[C]=CC(F)F + hydrogen atom, [H] | 110.6 |
| C-H | [CH]=COCC=CC(F)F + hydrogen atom, [H] | 112.5 |
| C-H | C=COCC=[C]C(F)F + hydrogen atom, [H] | 113.0 |

## [N-]=[N+]=Nc1ccc(C(=O)O)cc1

| bond | radicals formed | enthalpy of homolysis (kcal/mol) |
| --- | --- | --- |
| C-N | [N]=[N+]=[N-] + O=C(O)c1cc[c]cc1 | 88.9 |
| C-C | [N-]=[N+]=Nc1cc[c]cc1 + O=[C]O | 108.0 |
| C-O | [N-]=[N+]=Nc1ccc([C]=O)cc1 + hydroxyl radical, [OH] | 109.7 |
| O-H | [N-]=[N+]=Nc1ccc(C([O])=O)cc1 + hydrogen atom, [H] | 109.7 |
| C-H | [N-]=[N+]=Nc1[c]cc(C(=O)O)cc1 + hydrogen atom, [H] | 114.0 |
| C-H | [N-]=[N+]=Nc1c[c]c(C(=O)O)cc1 + hydrogen atom, [H] | 115.1 |

## C=CC1CCCC(C(C)(C)C)O1

| bond | radicals formed | enthalpy of homolysis (kcal/mol) |
| --- | --- | --- |
| C-H | C=C[C]1CCCC(C(C)(C)C)O1 + hydrogen atom, [H] | 81.5 |
| C-C | C=CC1CCC[CH]O1 + tert-butyl radical, C[C](C)C | 84.8 |
| C-C | C=CC1CCCC([C](C)C)O1 + methyl radical, [CH3] | 87.5 |
| C-H | C=CC1CCC[C](C(C)(C)C)O1 + hydrogen atom, [H] | 95.3 |
| C-C | vinyl radical, [CH]=C + CC(C)(C)C1CCC[CH]O1 | 98.3 |
| C-H | C=CC1C[CH]CC(C(C)(C)C)O1 + hydrogen atom, [H] | 99.0 |
| C-H | C=CC1CC[CH]C(C(C)(C)C)O1 + hydrogen atom, [H] | 100.0 |
| C-H | C=CC1[CH]CCC(C(C)(C)C)O1 + hydrogen atom, [H] | 101.2 |
| C-H | [CH2]C(C)(C)C1CCCC(C=C)O1 + hydrogen atom, [H] | 101.9 |
| C-H | C=[C]C1CCCC(C(C)(C)C)O1 + hydrogen atom, [H] | 109.5 |
| C-H | [CH]=CC1CCCC(C(C)(C)C)O1 + hydrogen atom, [H] | 111.5 |